# Bond dissociation enthalpies, calculated (gas phase, 298.15 K, from a machine-learned potential, ±0.6 kcal/mol)

## COC(=O)c1c[nH]c2ccccc12

bond  radicals formed                                    bond dissociation enthalpy (kcal/mol)
C-O   methyl radical ([CH3]) + [O]C(=O)c1c[nH]c2ccccc12  87.4
N-H   COC(=O)C1=C[N]c2ccccc21 + hydrogen atom ([H])      94.1
C-H   [CH2]OC(=O)c1c[nH]c2ccccc12 + hydrogen atom ([H])  98.8
C-O   methoxy radical (C[O]) + O=[C]c1c[nH]c2ccccc12     99.4
C-H   COC(=O)c1c[nH]c2c[c]ccc12 + hydrogen atom ([H])    113.0
C-H   COC(=O)c1c[nH]c2cc[c]cc12 + hydrogen atom ([H])    113.0
C-H   COC(=O)c1c[nH]c2[c]cccc12 + hydrogen atom ([H])    113.6
C-H   COC(=O)c1c[nH]c2ccc[c]c12 + hydrogen atom ([H])    114.3
C-C   CO[C]=O + [c]1c[nH]c2ccccc12                       117.3
C-H   COC(=O)c1[c][nH]c2ccccc12 + hydrogen atom ([H])    120.2

## O=S(=O)(NC1CC2CCCC2C1)c1cnc2cnncc2c1

bond  radicals formed                                                bond dissociation enthalpy (kcal/mol)
N-S   O=[S](=O)c1cnc2cnncc2c1 + [NH]C1CC2CCCC2C1                     77.6
C-S   O=[S](=O)NC1CC2CCCC2C1 + [c]1cnc2cnncc2c1                      83.5
C-N   [NH]S(=O)(=O)c1cnc2cnncc2c1 + [CH]1CC2CCCC2C1                  92.8
C-H   O=S(=O)(N[C]1CC2CCCC2C1)c1cnc2cnncc2c1 + hydrogen atom ([H])   95.4
C-H   O=S(=O)(NC1C[C]2CCCC2C1)c1cnc2cnncc2c1 + hydrogen atom ([H])   98.1
C-H   O=S(=O)(NC1CC2[CH]CCC2C1)c1cnc2cnncc2c1 + hydrogen atom ([H])  98.2
C-H   O=S(=O)(NC1[CH]C2CCCC2C1)c1cnc2cnncc2c1 + hydrogen atom ([H])  98.9
C-H   O=S(=O)(NC1CC2C[CH]CC2C1)c1cnc2cnncc2c1 + hydrogen atom ([H])  99.5
N-H   O=S(=O)([N]C1CC2CCCC2C1)c1cnc2cnncc2c1 + hydrogen atom ([H])   100.7
C-H   O=S(=O)(NC1CC2CCCC2C1)c1cnc2cnn[c]c2c1 + hydrogen atom ([H])   107.3
C-H   O=S(=O)(NC1CC2CCCC2C1)c1[c]nc2cnncc2c1 + hydrogen atom ([H])   107.7
C-H   O=S(=O)(NC1CC2CCCC2C1)c1cnc2[c]nncc2c1 + hydrogen atom ([H])   108.9
C-H   O=S(=O)(NC1CC2CCCC2C1)c1[c]c2cnncc2nc1 + hydrogen atom ([H])   114.9

## CC(=O)Nc1cc(C)[nH]n1

bond  radicals formed                                 bond dissociation enthalpy (kcal/mol)
C-N   acetyl radical (C[C]=O) + Cc1cc([NH])n[nH]1     84.1
C-C   methyl radical ([CH3]) + Cc1cc(N[C]=O)n[nH]1    88.6
C-H   [CH2]c1cc(NC(C)=O)n[nH]1 + hydrogen atom ([H])  89.7
N-H   CC(=O)NC1=N[N]C(C)=C1 + hydrogen atom ([H])     96.4
C-H   [CH2]C(=O)Nc1cc(C)[nH]n1 + hydrogen atom ([H])  97.9
N-H   CC(=O)[N]c1cc(C)[nH]n1 + hydrogen atom ([H])    99.3
C-C   CC(=O)Nc1c[c][nH]n1 + methyl radical ([CH3])    111.5
C-N   CC([NH])=O + Cc1c[c]n[nH]1                      116.5
C-H   CC(=O)Nc1[c]c(C)[nH]n1 + hydrogen atom ([H])    121.8

## C(=CCCc1ccccc1)CCc1ccccc1

bond  radicals formed                                      bond dissociation enthalpy (kcal/mol)
C-C   [CH2]C=CCCc1ccccc1 + benzyl radical ([CH2]c1ccccc1)  65.3
C-H   [CH](C=CCCc1ccccc1)Cc1ccccc1 + hydrogen atom ([H])   86.0
C-H   [CH](CC=CCCc1ccccc1)c1ccccc1 + hydrogen atom ([H])   89.3
C-C   [CH]=CCCc1ccccc1 + [CH2]Cc1ccccc1                    103.8
C-C   [CH2]CC=CCCc1ccccc1 + phenyl radical ([c]1ccccc1)    104.8
C-H   [C](=CCCc1ccccc1)CCc1ccccc1 + hydrogen atom ([H])    108.6
C-H   [c]1cccc(CCC=CCCc2ccccc2)c1 + hydrogen atom ([H])    112.5
C-H   [c]1ccccc1CCC=CCCc1ccccc1 + hydrogen atom ([H])      112.6
C-H   [c]1ccc(CCC=CCCc2ccccc2)cc1 + hydrogen atom ([H])    113.0

## C#Cc1cc(S(C)(=O)=O)nc(C2CC2)n1

bond  radicals formed                                           bond dissociation enthalpy (kcal/mol)
C-S   C#Cc1cc([S](=O)=O)nc(C2CC2)n1 + methyl radical ([CH3])    73.3
C-S   C#Cc1c[c]nc(C2CC2)n1 + C[S](=O)=O                         74.3
C-H   C#Cc1cc(S(C)(=O)=O)nc([C]2CC2)n1 + hydrogen atom ([H])    103.3
C-H   C#Cc1cc(S([CH2])(=O)=O)nc(C2CC2)n1 + hydrogen atom ([H])  104.8
C-H   C#Cc1cc(S(C)(=O)=O)nc(C2[CH]C2)n1 + hydrogen atom ([H])   110.1
C-C   C#Cc1cc(S(C)(=O)=O)n[c]n1 + [CH]1CC1                      115.6
C-H   C#Cc1[c]c(S(C)(=O)=O)nc(C2CC2)n1 + hydrogen atom ([H])    118.1
C-C   [C]#C + CS(=O)(=O)c1c[c]nc(C2CC2)n1                       132.0
C-H   [C]#Cc1cc(S(C)(=O)=O)nc(C2CC2)n1 + hydrogen atom ([H])    134.1

## c1coc(N2CCCO2)c1

bond  radicals formed                            bond dissociation enthalpy (kcal/mol)
C-N   [c]1ccco1 + C1C[N]OC1                      85.5
C-H   [CH]1CCON1c1ccco1 + hydrogen atom ([H])    94.0
C-H   [CH]1CCN(c2ccco2)O1 + hydrogen atom ([H])  94.7
C-H   [CH]1CON(c2ccco2)C1 + hydrogen atom ([H])  99.6
C-H   [c]1coc(N2CCCO2)c1 + hydrogen atom ([H])   119.7
C-H   [c]1ccc(N2CCCO2)o1 + hydrogen atom ([H])   119.9
C-H   [c]1ccoc1N1CCCO1 + hydrogen atom ([H])     120.1

## N#CC1CCC=CC1c1ccco1

bond  radicals formed                               bond dissociation enthalpy (kcal/mol)
C-H   N#CC1CCC=C[C]1c1ccco1 + hydrogen atom ([H])   75.6
C-H   N#CC1C[CH]C=CC1c1ccco1 + hydrogen atom ([H])  85.1
C-H   N#C[C]1CCC=CC1c1ccco1 + hydrogen atom ([H])   91.8
C-C   N#CC1[CH]C=CCC1 + [c]1ccco1                   97.4
C-H   N#CC1[CH]CC=CC1c1ccco1 + hydrogen atom ([H])  100.6
C-H   N#CC1CC[C]=CC1c1ccco1 + hydrogen atom ([H])   109.9
C-H   N#CC1CCC=[C]C1c1ccco1 + hydrogen atom ([H])   110.7
C-H   N#CC1CCC=CC1c1cc[c]o1 + hydrogen atom ([H])   119.8
C-H   N#CC1CCC=CC1c1c[c]co1 + hydrogen atom ([H])   120.0
C-H   N#CC1CCC=CC1c1[c]cco1 + hydrogen atom ([H])   120.3
C-C   [C]#N + [CH]1CCC=CC1c1ccco1                   120.7

## CC(=O)Nc1coc(CO)n1

bond  radicals formed                                  bond dissociation enthalpy (kcal/mol)
C-O   [CH2]c1nc(NC(C)=O)co1 + hydroxyl radical ([OH])  79.8
C-H   CC(=O)Nc1coc([CH]O)n1 + hydrogen atom ([H])      81.2
C-N   acetyl radical (C[C]=O) + [NH]c1coc(CO)n1        82.5
C-C   methyl radical ([CH3]) + O=[C]Nc1coc(CO)n1       90.4
N-H   CC(=O)[N]c1coc(CO)n1 + hydrogen atom ([H])       96.8
C-H   [CH2]C(=O)Nc1coc(CO)n1 + hydrogen atom ([H])     97.9
O-H   CC(=O)Nc1coc(C[O])n1 + hydrogen atom ([H])       107.6
C-C   CC(=O)Nc1co[c]n1 + [CH2]O                        108.6
C-N   CC([NH])=O + OCc1n[c]co1                         119.2
C-H   CC(=O)Nc1[c]oc(CO)n1 + hydrogen atom ([H])       123.8